**Conformers, computed (gas phase, atoms numbered as in the SMILES, hydrogens last, machine-learned potential, ±0.004 eV)**

**C(=N\c1conn1)/C1CCCCCC1**

conformer  shape                                 energy above the lowest (eV)
1          C1-N2-C3-C4 -180°; N2-C1-C8-C9 119°   0.000
2          C1-N2-C3-C4 -179°; N2-C1-C8-C9 -121°  0.001
3          C1-N2-C3-C4 178°; N2-C1-C8-C9 121°    0.008
4          C1-N2-C3-C4 -177°; N2-C1-C8-C9 114°   0.140

**C(=N/c1csc2c1CC2)/c1ccc2ccc3c(c2c1)CCCC3**

conformer  shape                                 energy above the lowest (eV)
1          C1-N2-C3-C4 134°; N2-C1-C10-C11 147°  0.000
2          C1-N2-C3-C4 134°; N2-C1-C10-C11 146°  0.004
3          C1-N2-C3-C4 -143°; N2-C1-C10-C11 42°  0.044

**C(=N\c1csc2c1CC2)/c1ccc2ccc3c(c2c1)CCCC3**

conformer  shape                                 energy above the lowest (eV)
1          C1-N2-C3-C4 179°; N2-C1-C10-C11 0°    0.000
2          C1-N2-C3-C4 179°; N2-C1-C10-C11 180°  0.033
3          C1-N2-C3-C4 42°; N2-C1-C10-C11 0°     0.060
4          C1-N2-C3-C4 40°; N2-C1-C10-C11 179°   0.095

**C(=N/c1cscn1)/N1CCCCCc2sccc21**

conformer  shape                                energy above the lowest (eV)
1          C1-N2-C3-C4 -131°; N2-C1-N8-C9 173°  0.000
2          C1-N2-C3-C4 125°; N2-C1-N8-C9 -171°  0.017
3          C1-N2-C3-C4 129°; N2-C1-N8-C9 -178°  0.023
4          C1-N2-C3-C4 141°; N2-C1-N8-C9 172°   0.095
5          C1-N2-C3-C4 131°; N2-C1-N8-C9 -23°   0.096

**C(=N\c1cscn1)/N1CCCCCc2sccc21**

conformer  shape                               energy above the lowest (eV)
1          C1-N2-C3-C4 -179°; N2-C1-N8-C9 -6°  0.000
2          C1-N2-C3-C4 -176°; N2-C1-N8-C9 -4°  0.000
3          C1-N2-C3-C4 174°; N2-C1-N8-C9 -6°   0.004
4          C1-N2-C3-C4 179°; N2-C1-N8-C9 0°    0.078

**C(=N/c1csnn1)/N1CCCCCC1**

conformer  shape                                energy above the lowest (eV)
1          C1-N2-C3-C4 -141°; N2-C1-N8-C9 11°   0.000
2          C1-N2-C3-C4 131°; N2-C1-N8-C9 -177°  0.000
3          C1-N2-C3-C4 134°; N2-C1-N8-C9 170°   0.028
4          C1-N2-C3-C4 138°; N2-C1-N8-C9 -9°    0.046